## Calculated conformers (isolated molecules, atoms numbered as in the SMILES, hydrogens last, from a machine-learned potential, ±0.004 eV)

### O=C(O)[C@@H]1CN1c1ccc(F)cc1

conformer	shape	relative energy (eV)
1	O1-C2-O3-H14 -175°; O1-C2-C4-C5 -118°; C5-N6-C7-C8 129°	0.000
2	O1-C2-O3-H14 -1°; O1-C2-C4-C5 -149°; C5-N6-C7-C8 127°	0.045
3	O1-C2-O3-H14 -1°; O1-C2-C4-C5 23°; C5-N6-C7-C8 -57°	0.048
4	O1-C2-O3-H14 -4°; O1-C2-C4-C5 -167°; C5-N6-C7-C8 47°	0.092
5	O1-C2-O3-H14 -175°; O1-C2-C4-C5 -118°; C5-N6-C7-C8 39°	0.107

### CC(C)[C@@H]1C(=O)N[C@@H]1B(O)O

conformer	shape	relative energy (eV)
1	C1-C2-C4-C5 42°; N7-C8-B9-O10 -179°; C8-B9-O10-H22 -180°; C8-B9-O11-H23 -5°	0.000
2	C1-C2-C4-C5 180°; N7-C8-B9-O10 -2°; C8-B9-O10-H22 -6°; C8-B9-O11-H23 -178°	0.018
3	C1-C2-C4-C5 179°; N7-C8-B9-O10 173°; C8-B9-O10-H22 1°; C8-B9-O11-H23 -5°	0.132

### CC(C)[C@@H]1C(=O)N[C@H]1B(O)O

conformer	shape	relative energy (eV)
1	C1-C2-C4-C5 167°; N7-C8-B9-O10 -168°; C8-B9-O10-H22 -177°; C8-B9-O11-H23 -3°	0.000
2	C1-C2-C4-C5 -69°; N7-C8-B9-O10 -10°; C8-B9-O10-H22 179°; C8-B9-O11-H23 -2°	0.089
3	C1-C2-C4-C5 169°; N7-C8-B9-O10 4°; C8-B9-O10-H22 178°; C8-B9-O11-H23 -178°	0.192
4	C1-C2-C4-C5 171°; N7-C8-B9-O10 -175°; C8-B9-O10-H22 -178°; C8-B9-O11-H23 177°	0.214
5	C1-C2-C4-C5 -79°; N7-C8-B9-O10 5°; C8-B9-O10-H22 178°; C8-B9-O11-H23 -178°	0.217

### S/C=C/[C@@H]1C[C@@H]1[C@@H]1CO1

conformer	shape	relative energy (eV)
1	H10-S1-C2-C3 1°; C2-C3-C4-C5 -148°; C5-C6-C7-C8 55°	0.000
2	H10-S1-C2-C3 142°; C2-C3-C4-C5 -147°; C5-C6-C7-C8 54°	0.011
3	H10-S1-C2-C3 0°; C2-C3-C4-C5 -26°; C5-C6-C7-C8 168°	0.085
4	H10-S1-C2-C3 178°; C2-C3-C4-C5 5°; C5-C6-C7-C8 68°	0.097
5	H10-S1-C2-C3 -2°; C2-C3-C4-C5 118°; C5-C6-C7-C8 171°	0.126

19
S/C=C/[C@@H]1C[C@@H]1[C@@H]1CO1 conformer 1, 0.000 eV
S 3.1620 1.7778 -1.9996
C 1.9755 0.4936 -1.8582
C 0.9142 0.4654 -1.0485
C -0.0273 -0.6686 -1.0147
C -1.4880 -0.4269 -0.7112
C -0.6319 -1.1283 0.2953
C -0.2732 -0.4512 1.5722
C -1.3032 0.0856 2.4610
O -0.5086 0.9570 1.6506
H 2.6318 2.5806 -1.0703
H 2.1843 -0.3309 -2.5291
H 0.7144 1.2957 -0.3812
H 0.1853 -1.4559 -1.7257
H -1.7641 0.5917 -0.4803
H -2.2213 -1.0025 -1.2544
H -0.7644 -2.1978 0.3968
H 0.6690 -0.7518 2.0177
H -2.3391 0.0084 2.1557
H -1.1154 0.1583 3.5240

19
S/C=C/[C@@H]1C[C@@H]1[C@@H]1CO1 conformer 2, 0.011 eV
S 0.3251 1.8683 -3.5593
C 1.1064 1.1862 -2.1368
C 0.4378 0.4308 -1.2613
C 1.0990 -0.2666 -0.1449
C 0.5637 -1.5985 0.3324
C 0.4119 -0.3902 1.1992
C -0.9350 0.2057 1.4225
C -2.0459 -0.6028 1.9243
O -1.9842 -0.2159 0.5486
H 0.9650 3.0425 -3.5489
H 2.1762 1.3290 -2.0522
H -0.6335 0.3055 -1.3661
H 2.1734 -0.1459 -0.1059
H -0.3310 -1.9536 -0.1580
H 1.2760 -2.3551 0.6226
H 1.0644 -0.3153 2.0596
H -0.9521 1.2705 1.6296
H -1.8763 -1.6572 2.1033
H -2.8409 -0.1373 2.4911

19
S/C=C/[C@@H]1C[C@@H]1[C@@H]1CO1 conformer 3, 0.085 eV
S 1.0215 -3.2492 1.8306
C 1.2513 -1.8384 0.8173
C 0.5073 -1.4671 -0.2268
C 0.7572 -0.2515 -1.0380
C 1.4715 0.9433 -0.4800
C -0.0010 1.0352 -0.7775
C -0.9558 1.1132 0.3529
C -2.3567 1.4720 0.1443
O -1.4322 2.4237 0.6809
H -0.0541 -3.7251 1.1930
H 2.1042 -1.2479 1.1272
H -0.3329 -2.0857 -0.5269
H 0.9280 -0.4494 -2.0887
H 1.7492 0.9212 0.5640
H 2.1565 1.4747 -1.1217
H -0.2923 1.6083 -1.6472
H -0.7121 0.5073 1.2187
H -3.1120 1.1263 0.8384
H -2.6978 1.6890 -0.8607

19
S/C=C/[C@@H]1C[C@@H]1[C@@H]1CO1 conformer 4, 0.097 eV
S 2.5853 -2.5961 -0.4087
C 1.3557 -1.3778 -0.7145
C 0.0529 -1.6673 -0.6939
C -1.0524 -0.7003 -0.8869
C -0.8401 0.7439 -1.2441
C -1.3308 0.3953 0.1281
C -0.4200 0.5873 1.2936
C -0.0402 1.9348 1.7200
O 0.8909 1.0977 1.0317
H 3.6364 -1.7944 -0.5879
H 1.7159 -0.3748 -0.8888
H -0.2511 -2.6897 -0.4944
H -1.9457 -1.1445 -1.3045
H 0.1761 1.1031 -1.3059
H -1.5336 1.1906 -1.9396
H -2.3733 0.5833 0.3512
H -0.4259 -0.1962 2.0433
H 0.2010 2.1269 2.7571
H -0.4010 2.7783 1.1443

### S/C=C/[C@@H]1C[C@@H]1[C@H]1CO1

conformer	shape	relative energy (eV)
1	H10-S1-C2-C3 0°; C2-C3-C4-C5 -28°; C5-C6-C7-C8 126°	0.000
2	H10-S1-C2-C3 151°; C2-C3-C4-C5 -23°; C5-C6-C7-C8 124°	0.013
3	H10-S1-C2-C3 -177°; C2-C3-C4-C5 116°; C5-C6-C7-C8 128°	0.016
4	H10-S1-C2-C3 0°; C2-C3-C4-C5 -26°; C5-C6-C7-C8 -3°	0.046
5	H10-S1-C2-C3 151°; C2-C3-C4-C5 -21°; C5-C6-C7-C8 -4°	0.050

19
S/C=C/[C@@H]1C[C@@H]1[C@H]1CO1 conformer 1, 0.000 eV
S -2.9866 -2.5129 -0.1821
C -2.2013 -0.9681 0.0768
C -1.1752 -0.7114 0.8907
C -0.5556 0.6262 1.0451
C -0.5679 1.6336 -0.0663
C 0.7270 0.9656 0.3154
C 1.3187 -0.0245 -0.6140
C 2.6934 0.1039 -1.0912
O 2.3609 -0.8469 -0.0745
H -2.2318 -3.2158 0.6700
H -2.6456 -0.1800 -0.5181
H -0.7501 -1.5128 1.4864
H -0.6091 1.0333 2.0469
H -0.6996 2.6744 0.1848
H -1.0066 1.3349 -1.0078
H 1.4495 1.5525 0.8658
H 0.6136 -0.5684 -1.2336
H 3.2893 0.9420 -0.7512
H 2.9770 -0.3255 -2.0434

19
S/C=C/[C@@H]1C[C@@H]1[C@H]1CO1 conformer 2, 0.013 eV
S 1.3190 2.6258 2.3643
C 0.8647 2.0021 0.7837
C 1.3762 0.8695 0.2976
C 0.9340 0.2239 -0.9591
C -0.4254 0.4697 -1.5437
C -0.1142 -0.8707 -0.9341
C -0.7586 -1.2381 0.3478
C -1.5435 -2.4632 0.4786
O -0.2189 -2.3848 1.0151
H 1.1198 3.9171 2.0833
H 0.0944 2.5455 0.2537
H 2.1602 0.3643 0.8519
H 1.7289 0.0486 -1.6725
H -1.1008 1.1071 -0.9914
H -0.5191 0.5334 -2.6163
H 0.0489 -1.7007 -1.6078
H -0.9862 -0.4134 1.0149
H -1.6468 -3.1122 -0.3825
H -2.3328 -2.5240 1.2166

19
S/C=C/[C@@H]1C[C@@H]1[C@H]1CO1 conformer 3, 0.016 eV
S -0.1446 -3.4401 -1.4124
C 0.2894 -1.9752 -0.5453
C -0.1963 -1.6912 0.6655
C 0.1555 -0.4644 1.4240
C -0.8939 0.5659 1.7429
C 0.2166 0.9004 0.7816
C -0.1267 1.0894 -0.6476
C 0.2881 2.2865 -1.3755
O 0.9658 1.0415 -1.5772
H 0.6579 -3.2350 -2.4587
H 0.9578 -1.2961 -1.0569
H -0.8596 -2.3973 1.1558
H 0.8855 -0.6158 2.2099
H -1.8724 0.4115 1.3100
H -0.8905 1.0276 2.7180
H 1.0005 1.5538 1.1397
H -1.0107 0.5672 -0.9956
H 0.8694 3.0390 -0.8572
H -0.2918 2.6324 -2.2211

19
S/C=C/[C@@H]1C[C@@H]1[C@H]1CO1 conformer 4, 0.046 eV
S -1.2079 2.1141 -2.6321
C -1.2638 0.9161 -1.3545
C -0.6284 -0.2568 -1.3216
C -0.7046 -1.2150 -0.1932
C -1.0084 -0.7617 1.2048
C 0.3749 -1.2379 0.8744
C 1.5306 -0.3089 0.7927
C 1.4397 1.1387 0.9576
O 1.9576 0.3222 2.0086
H -0.3837 1.4400 -3.4421
H -1.8968 1.2262 -0.5324
H -0.0154 -0.5516 -2.1678
H -1.0783 -2.1941 -0.4651
H -1.1470 0.2949 1.3755
H -1.6206 -1.3992 1.8233
H 0.6381 -2.2209 1.2420
H 2.3624 -0.6769 0.2001
H 0.4845 1.6008 1.1661
H 2.1672 1.7702 0.4638

### S/C=C/[C@@H]1C[C@H]1[C@H]1CO1

conformer	shape	relative energy (eV)
1	H10-S1-C2-C3 -2°; C2-C3-C4-C5 -22°; C5-C6-C7-C8 -45°	0.000
2	H10-S1-C2-C3 145°; C2-C3-C4-C5 -17°; C5-C6-C7-C8 -46°	0.002
3	H10-S1-C2-C3 -1°; C2-C3-C4-C5 95°; C5-C6-C7-C8 -45°	0.011
4	H10-S1-C2-C3 -147°; C2-C3-C4-C5 91°; C5-C6-C7-C8 -45°	0.016
5	H10-S1-C2-C3 0°; C2-C3-C4-C5 96°; C5-C6-C7-C8 -167°	0.050

19
S/C=C/[C@@H]1C[C@H]1[C@H]1CO1 conformer 1, 0.000 eV
S -2.4389 -0.1262 -3.7386
C -1.1468 -0.0856 -2.5544
C -1.1014 0.6435 -1.4374
C 0.0122 0.6092 -0.4630
C 0.9553 -0.5557 -0.3678
C -0.0495 -0.3263 0.7225
C 0.3950 0.1642 2.0553
C 1.5541 -0.4022 2.7430
O 1.6395 0.8646 2.0802
H -3.2552 0.7259 -3.1083
H -0.3289 -0.7422 -2.8226
H -1.9250 1.3119 -1.2057
H 0.4586 1.5695 -0.2352
H 0.7956 -1.4040 -1.0156
H 1.9856 -0.3228 -0.1444
H -0.8989 -0.9970 0.7446
H -0.3732 0.6291 2.6647
H 1.6188 -0.3546 3.8219
H 2.1031 -1.2012 2.2607

19
S/C=C/[C@@H]1C[C@H]1[C@H]1CO1 conformer 2, 0.002 eV
S 3.3961 -2.1370 1.7418
C 1.8668 -1.7725 0.9500
C 1.0665 -0.7977 1.3868
C -0.1500 -0.3318 0.6877
C -0.4131 -0.6366 -0.7594
C -0.0565 0.7619 -0.3529
C -1.0961 1.8268 -0.3699
C -2.0115 1.9946 -1.4974
O -2.4488 1.3766 -0.2815
H 3.3588 -3.4609 1.5585
H 1.6445 -2.3238 0.0469
H 1.3193 -0.2913 2.3128
H -1.0379 -0.2656 1.3043
H 0.3252 -1.1950 -1.3139
H -1.4420 -0.8221 -1.0292
H 0.9443 1.0963 -0.5934
H -0.8903 2.6962 0.2458
H -1.9236 1.3196 -2.3392
H -2.4517 2.9622 -1.6977

19
S/C=C/[C@@H]1C[C@H]1[C@H]1CO1 conformer 3, 0.011 eV
S 0.7170 -3.3317 2.7048
C 0.2960 -2.0755 1.5564
C 1.1062 -1.4910 0.6714
C 0.6942 -0.4205 -0.2648
C 0.9142 1.0309 0.0949
C -0.4772 0.4748 0.0146
C -1.3646 0.8666 -1.1154
C -1.4853 2.2547 -1.5571
O -0.7059 1.3113 -2.3020
H 2.0008 -3.4449 2.3459
H -0.7477 -1.7957 1.6252
H 2.1439 -1.8054 0.6143
H 0.8568 -0.6356 -1.3140
H 1.3033 1.2424 1.0796
H 1.2334 1.6885 -0.7000
H -0.9927 0.3280 0.9545
H -2.1997 0.2016 -1.3102
H -0.9058 3.0127 -1.0452
H -2.3869 2.5889 -2.0529

19
S/C=C/[C@@H]1C[C@H]1[C@H]1CO1 conformer 4, 0.016 eV
S 3.1496 -2.4273 1.6780
C 1.7444 -1.4721 1.2192
C 1.0925 -1.6854 0.0745
C 0.0070 -0.8281 -0.4497
C 0.3318 0.3264 -1.3709
C -0.1879 0.5870 0.0112
C -1.5757 1.0946 0.1934
C -2.1154 2.1759 -0.6288
O -2.4895 0.8140 -0.8676
H 2.9274 -2.4123 2.9960
H 1.4816 -0.6530 1.8746
H 1.3778 -2.5341 -0.5387
H -0.9053 -1.3487 -0.7133
H 1.3757 0.5324 -1.5528
H -0.3428 0.4947 -2.1970
H 0.5228 0.9728 0.7295
H -2.0036 0.9498 1.1799
H -1.4824 2.6094 -1.3927
H -2.9081 2.8041 -0.2449